Reaction energies, calculated (isolated molecules, 298.15 K, machine-learned potential, ±0.7 kcal/mol)

| reaction | type | reaction enthalpy (kcal/mol) |
| --- | --- | --- |
| CCCC(S)CN(C)C + ClCl = CCCC(S)CN(C)CCl + Cl | chlorination of a saturated carbon | -34.0 |
| CCCC(S)CN(C)C + ClCl = CN(C)CC(S)CCCCl + Cl | chlorination of a saturated carbon | -30.8 |
| CCCCC(C=O)CSC + O = CCCCC(CSC)C(O)O | hydration of the carbonyl group | -8.0 |
| CCCCC(C=O)CSC + CN = CCCCC(C=NC)CSC + O | imine formation with methylamine | -5.3 |
| CCCCC(CN)NC(C)=O + C = CC(=O)NC(C)CN + CCCC | exchange of groups with methane | 2.2 |
| CCCCC(CN)NC(C)=O + ClCl = CCC(Cl)CC(CN)NC(C)=O + Cl | chlorination of a saturated carbon | -31.8 |
| CCCCC(CS)C(=O)OC + C = CCCCCCS + COC(C)=O | exchange of groups with methane | 2.9 |
| CCCCC(CS)C(=O)OC + ClCl = COC(=O)C(CS)CCC(C)Cl + Cl | chlorination of a saturated carbon | -32.2 |
| CN(C)C(CBr)CCC(F)(F)F + N = CN(C)C(CN)CCC(F)(F)F + Br | exchange of bromine for amino | 5.5 |
| CN(C)C(CBr)CCC(F)(F)F = C=C(CCC(F)(F)F)N(C)C + Br | loss of hydrogen bromide | 10.4 |
| CN(C)C(CN)CCC=O + NO = CN(C)C(CN)CCC=NO + O | oxime formation | -11.4 |
| CN(C)C(CN)CCC=O + [H][H] = CN(C)C(CN)CCCO | hydrogenation of the C=O bond | -17.5 |